# Geometry, computed (isolated molecules, Å, at the energy minimum)

## CO[C@@H]1N(C#N)CO[C@]1(S)N(C(=O)CNO)C(=O)OC(F)(F)F, C9H11F3N4O6S

34
CO[C@@H]1N(C#N)CO[C@]1(S)N(C(=O)CNO)C(=O)OC(F)(F)F
C 0.509 -1.346 1.069
H 0.427 -0.708 4.306
C 1.017 -1.387 2.494
O -0.871 1.231 -0.995
S -2.263 -0.983 -0.725
N -0.215 0.190 -2.924
N -1.149 -1.003 -4.913
H -0.462 2.289 -2.666
H -1.809 -1.080 3.190
H -1.978 1.329 -2.749
H 3.507 -0.400 -2.039
O -1.071 -1.631 3.464
C 2.534 -0.715 -2.399
F -0.522 3.727 1.430
H 1.953 -0.834 2.567
H 2.497 -1.804 -2.458
O -1.119 1.583 1.606
C 0.291 -0.598 -1.797
C 0.116 1.041 1.390
C -0.738 -0.459 -3.972
C -1.169 2.838 2.163
F -0.681 2.856 3.389
O 1.144 1.492 1.775
H -1.733 -2.202 -0.564
F -2.445 3.169 2.209
N -0.029 -0.145 0.640
N 0.050 -0.744 3.366
O 0.494 -2.321 0.350
O 1.581 -0.238 -1.459
H 2.352 -0.288 -3.386
C -0.944 1.352 -2.404
H 0.197 -1.658 -2.020
C -0.653 -0.114 -0.670
H 1.181 -2.438 2.731

Rotational constants (GHz): 0.359, 0.195, 0.165

## CO[C@@H]1N(C(=O)O)N[C@@H]2CC[C@H](C)C[C@]12SC, C11H20N2O3S

37
CO[C@@H]1N(C(=O)O)N[C@@H]2CC[C@H](C)C[C@]12SC
C -0.340 0.184 -3.601
O 2.688 1.764 -2.322
C -1.981 -0.471 1.683
H -0.439 1.248 -3.826
N 1.568 -0.001 -1.415
H 0.349 1.654 -1.702
H 1.514 2.962 -0.432
H 1.325 3.738 1.147
H 1.094 -2.038 2.163
C 0.875 -0.463 0.722
O 3.821 0.231 -1.149
H -3.501 -1.633 2.707
H -1.586 -1.109 -0.340
H -1.107 -1.734 3.216
N 1.661 -0.992 -0.406
H -0.335 -0.166 3.064
C -0.209 0.461 0.089
S -0.310 2.080 0.919
C 0.298 -1.571 1.584
H -1.060 -0.383 -4.182
H -2.343 0.457 -0.244
H 3.538 -0.552 -0.642
C -1.592 -0.177 0.228
C -0.776 -0.986 2.495
H 0.672 -0.136 -3.851
H 2.116 2.164 1.041
C 2.707 0.754 -1.667
C 0.250 0.615 -1.387
H -2.794 -2.440 1.305
H -3.956 -1.135 1.074
O -0.631 -0.065 -2.234
C -3.127 -1.476 1.696
H -2.330 0.455 2.142
H 1.549 0.143 1.329
C 1.324 2.784 0.624
H 1.202 -1.820 -0.774
H -0.135 -2.348 0.947

Rotational constants (GHz): 0.655, 0.332, 0.315

## CO[C@@H]1N[C@@H]([C@H](C)n2cnc([Si](C)(C)C)c2)CCS1, C13H25N3OSSi

44
CO[C@@H]1N[C@@H]([C@H](C)n2cnc([Si](C)(C)C)c2)CCS1
H 3.705 1.105 -0.059
H 0.200 -0.805 1.068
H -5.114 1.247 -1.754
H 4.322 2.303 4.056
Si -3.841 -0.835 -1.445
H -5.584 -1.813 0.026
C 4.013 0.128 1.631
H -0.558 -1.193 -1.969
H 1.541 -1.747 0.399
H -4.397 -2.892 -2.710
C 1.794 -1.168 2.450
H -5.971 -0.113 -2.489
H -3.972 -2.059 0.705
H 2.948 1.801 -1.813
C 1.346 0.608 -0.970
H 1.714 2.745 -0.967
N -2.180 1.229 -0.407
N 3.338 0.265 0.371
H -4.585 0.613 -3.312
C 1.879 0.369 0.449
C -4.608 -1.347 0.178
C -3.481 -2.340 -2.496
H -4.742 -0.477 0.821
H 4.458 0.535 4.231
H -3.034 -2.056 -3.450
H -0.512 2.427 0.142
C 1.287 -0.902 1.043
C -2.230 0.026 -1.108
C -0.947 -0.341 -1.438
H 1.573 1.221 1.073
H 1.546 -0.342 3.116
O 3.745 1.267 2.425
C -4.987 0.334 -2.337
H 1.631 -0.251 -1.580
H 1.378 2.057 -2.559
H 5.088 0.058 1.441
C 1.882 1.881 -1.611
H 1.358 -2.078 2.859
C -0.909 1.547 -0.335
H -2.795 -3.021 -1.990
H 5.641 1.427 3.247
S 3.582 -1.425 2.465
N -0.110 0.631 -0.950
C 4.592 1.380 3.553

Rotational constants (GHz): 0.688, 0.130, 0.122

## CO[C@@H]1N[C@H]([C@@H](C)n2cnc([Si](C)(C)C)c2)CCS1, C13H25N3OSSi

44
CO[C@@H]1N[C@H]([C@@H](C)n2cnc([Si](C)(C)C)c2)CCS1
H -0.626 -1.612 0.357
H -1.344 3.118 -0.234
H 1.811 1.183 -5.113
H 4.472 -0.140 -3.151
C -1.325 -0.075 3.944
C 2.199 -2.473 -3.532
H 0.910 -0.260 -5.572
H 3.687 -0.282 -1.581
H -2.725 0.395 2.607
Si 2.058 -0.616 -3.426
H 2.662 -0.207 -5.795
O -2.035 0.410 5.036
H 1.283 -2.895 -3.946
C -1.199 -1.337 1.245
H 0.063 0.320 1.750
C -1.639 1.722 5.408
N -1.735 0.588 2.732
H -0.919 -3.262 2.195
S -1.641 -1.870 3.948
H -1.776 2.421 4.585
C -0.748 -2.209 2.408
C 1.845 0.094 -5.137
C -1.001 0.147 1.547
H -2.584 -0.192 -1.835
C -1.026 2.505 0.607
C 0.491 0.497 -1.204
C 0.571 -0.180 -2.398
H 3.503 1.195 -2.532
C -1.407 1.053 0.377
H 2.355 -2.914 -2.547
C -1.511 -0.090 -1.857
H -2.269 2.007 6.245
H 0.054 2.603 0.714
N -0.839 0.558 -0.867
H 1.254 0.938 -0.586
H -0.246 0.088 4.061
H -1.491 2.871 1.518
N -0.715 -0.541 -2.795
C 3.568 0.108 -2.593
H -2.492 0.977 0.255
H 3.031 -2.771 -4.172
H -0.592 1.730 5.723
H 0.322 -2.079 2.581
H -2.256 -1.524 1.032

Rotational constants (GHz): 0.658, 0.130, 0.123